## Reaction thermochemistry, computed (isolated molecules, 298.15 K, ±3 kJ/mol)

reaction: heat of reaction (kJ/mol); ΔG (kJ/mol); log10 K
- N=CC1CC=CCC1Cl ⇌ N=CC=CCl + C=CC=C (1,3-butadiene): 164; 104; -18.2
- C=N + CC=CCl ⇌ N=CC=CCl + C (methane): -39; -31; 5.4
- N=CC(Br)CCl ⇌ N=CC=CCl + Br (hydrogen bromide): 56; 11; -2.0
- N=CC(O)CCl ⇌ N=CC=CCl + O (water): 45; -3; 0.5
- COc1cnc(N)c(Cl)c1 + Cl (hydrogen chloride) ⇌ COc1ccc(N)nc1 + ClCl (chlorine): 124; 122; -21.3
- Nc1ccc(OCCl)cn1 + Cl (hydrogen chloride) ⇌ COc1ccc(N)nc1 + ClCl (chlorine): 126; 123; -21.6
- COc1ccc(N)nc1Cl + Cl (hydrogen chloride) ⇌ COc1ccc(N)nc1 + ClCl (chlorine): 123; 121; -21.1
- COc1cnc(N)cc1[N+](=O)[O-] + O (water) ⇌ COc1ccc(N)nc1 + O[N+](=O)[O-] (nitric acid): 99; 94; -16.5
- O=S(CCl)Cc1ccco1 + Cl (hydrogen chloride) ⇌ CS(=O)Cc1ccco1 + ClCl (chlorine): 106; 102; -17.9
- CS(=O)Cc1ccc(Cl)o1 + Cl (hydrogen chloride) ⇌ CS(=O)Cc1ccco1 + ClCl (chlorine): 111; 109; -19.0
- CS(=O)Cc1ccc([N+](=O)[O-])o1 + O (water) ⇌ CS(=O)Cc1ccco1 + O[N+](=O)[O-] (nitric acid): 107; 101; -17.7
- CS(=O)C(Cl)c1ccco1 + Cl (hydrogen chloride) ⇌ CS(=O)Cc1ccco1 + ClCl (chlorine): 105; 102; -17.8